**Conformers of N[C@@](O)(CC1CC1)c1cccs1 (calculated, gas phase, atoms numbered as in the SMILES, hydrogens last, machine-learned potential, ±0.1 kcal/mol)**

| conformer | shape | ΔE (kcal/mol) |
| --- | --- | --- |
| 1 | H13-N1-C2-O3 -56°; N1-C2-O3-H15 -70°; N1-C2-C4-C5 177°; C2-C4-C5-C6 -89°; N1-C2-C8-C9 148° | 0.00 |
| 2 | H13-N1-C2-O3 -55°; N1-C2-O3-H15 159°; N1-C2-C4-C5 -178°; C2-C4-C5-C6 88°; N1-C2-C8-C9 130° | 0.09 |
| 3 | H13-N1-C2-O3 -55°; N1-C2-O3-H15 156°; N1-C2-C4-C5 -177°; C2-C4-C5-C6 158°; N1-C2-C8-C9 -52° | 0.31 |
| 4 | H13-N1-C2-O3 -67°; N1-C2-O3-H15 72°; N1-C2-C4-C5 177°; C2-C4-C5-C6 -90°; N1-C2-C8-C9 145° | 1.43 |
| 5 | H13-N1-C2-O3 -69°; N1-C2-O3-H15 67°; N1-C2-C4-C5 -63°; C2-C4-C5-C6 157°; N1-C2-C8-C9 149° | 1.44 |